Conformers (computed, isolated molecules, atoms numbered as in the SMILES, hydrogens last, from a machine-learned potential, ±0.4 kJ/mol)

COc1ccc([C@@H]2CC[C@@H](S(C)(=O)=O)C2=O)cc1:

{"conformer": "1", "shape": "C1-O2-C3-C4 1°; C5-C6-C7-C8 5°; C9-C10-S11-C12 -176°", "relative_energy_kj_per_mol": 0.00}
{"conformer": "2", "shape": "C1-O2-C3-C4 179°; C5-C6-C7-C8 3°; C9-C10-S11-C12 -175°", "relative_energy_kj_per_mol": 0.03}
{"conformer": "3", "shape": "C1-O2-C3-C4 -180°; C5-C6-C7-C8 -173°; C9-C10-S11-C12 -176°", "relative_energy_kj_per_mol": 0.09}
{"conformer": "4", "shape": "C1-O2-C3-C4 1°; C5-C6-C7-C8 -172°; C9-C10-S11-C12 -176°", "relative_energy_kj_per_mol": 0.33}
{"conformer": "5", "shape": "C1-O2-C3-C4 -180°; C5-C6-C7-C8 0°; C9-C10-S11-C12 -179°", "relative_energy_kj_per_mol": 0.41}

COc1ccc([C@@H]2CC[C@H](S(C)(=O)=O)C2=O)cc1:

{"conformer": "1", "shape": "C1-O2-C3-C4 -180°; C5-C6-C7-C8 -120°; C9-C10-S11-C12 177°", "relative_energy_kj_per_mol": 0.00}
{"conformer": "2", "shape": "C1-O2-C3-C4 178°; C5-C6-C7-C8 59°; C9-C10-S11-C12 178°", "relative_energy_kj_per_mol": 0.05}
{"conformer": "3", "shape": "C1-O2-C3-C4 0°; C5-C6-C7-C8 89°; C9-C10-S11-C12 177°", "relative_energy_kj_per_mol": 7.68}

COC(=O)/C=C/C=C/C(C)=O:

{"conformer": "1", "shape": "C1-O2-C3-O4 0°; O2-C3-C5-C6 180°; C5-C6-C7-C8 -180°; C7-C8-C9-C10 0°", "relative_energy_kj_per_mol": 0.00}
{"conformer": "2", "shape": "C1-O2-C3-O4 0°; O2-C3-C5-C6 -179°; C5-C6-C7-C8 -179°; C7-C8-C9-C10 -178°", "relative_energy_kj_per_mol": 0.45}
{"conformer": "3", "shape": "C1-O2-C3-O4 0°; O2-C3-C5-C6 -1°; C5-C6-C7-C8 180°; C7-C8-C9-C10 0°", "relative_energy_kj_per_mol": 2.22}
{"conformer": "4", "shape": "C1-O2-C3-O4 0°; O2-C3-C5-C6 1°; C5-C6-C7-C8 -179°; C7-C8-C9-C10 -178°", "relative_energy_kj_per_mol": 3.60}

COC(=O)/C=C/C=C\C(C)=O:

{"conformer": "1", "shape": "C1-O2-C3-O4 0°; O2-C3-C5-C6 1°; C5-C6-C7-C8 -180°; C7-C8-C9-C10 179°", "relative_energy_kj_per_mol": 0.00}
{"conformer": "2", "shape": "C1-O2-C3-O4 0°; O2-C3-C5-C6 180°; C5-C6-C7-C8 180°; C7-C8-C9-C10 176°", "relative_energy_kj_per_mol": 0.21}
{"conformer": "3", "shape": "C1-O2-C3-O4 0°; O2-C3-C5-C6 -179°; C5-C6-C7-C8 -180°; C7-C8-C9-C10 1°", "relative_energy_kj_per_mol": 4.00}

COC(=O)/C=C\C=C/C(C)=O:

{"conformer": "1", "shape": "C1-O2-C3-O4 0°; O2-C3-C5-C6 180°; C5-C6-C7-C8 -177°; C7-C8-C9-C10 179°", "relative_energy_kj_per_mol": 0.00}
{"conformer": "2", "shape": "C1-O2-C3-O4 0°; O2-C3-C5-C6 6°; C5-C6-C7-C8 180°; C7-C8-C9-C10 -173°", "relative_energy_kj_per_mol": 8.07}
{"conformer": "3", "shape": "C1-O2-C3-O4 0°; O2-C3-C5-C6 180°; C5-C6-C7-C8 180°; C7-C8-C9-C10 0°", "relative_energy_kj_per_mol": 10.49}

COC(=O)/C=C\C=C\C(C)=O:

{"conformer": "1", "shape": "C1-O2-C3-O4 0°; O2-C3-C5-C6 180°; C5-C6-C7-C8 -180°; C7-C8-C9-C10 0°", "relative_energy_kj_per_mol": 0.00}
{"conformer": "2", "shape": "C1-O2-C3-O4 0°; O2-C3-C5-C6 -180°; C5-C6-C7-C8 180°; C7-C8-C9-C10 -179°", "relative_energy_kj_per_mol": 7.74}
{"conformer": "3", "shape": "C1-O2-C3-O4 0°; O2-C3-C5-C6 -2°; C5-C6-C7-C8 -179°; C7-C8-C9-C10 1°", "relative_energy_kj_per_mol": 8.29}
{"conformer": "4", "shape": "C1-O2-C3-O4 0°; O2-C3-C5-C6 5°; C5-C6-C7-C8 179°; C7-C8-C9-C10 177°", "relative_energy_kj_per_mol": 11.23}
{"conformer": "5", "shape": "C1-O2-C3-O4 0°; O2-C3-C5-C6 163°; C5-C6-C7-C8 33°; C7-C8-C9-C10 -179°", "relative_energy_kj_per_mol": 25.21}